Computed torsional profiles (isolated molecules, the rest relaxed at each angle, atoms numbered as in the SMILES, hydrogens last, ±0.4 kJ/mol)

**C[Si](C)(C)CBr**

C1-Si2-C5-Br6 angle (degrees),relative energy (kJ/mol)
0,11
30,6
60,0
90,5
120,11
150,6
180,0
210,6
240,11
270,5
300,0
330,6

**Sc1cc(-c2ccc(Cl)cc2)n[nH]1**

C3-C4-C5-C6 angle (degrees),relative energy (kJ/mol)
0,0
30,1
60,9
90,16
120,9
150,1
180,0
210,1
240,9
270,16
300,9
330,1

**C[Si](C)(C)c1ccc(C(F)(F)F)cc1**

C1-Si2-C5-C6 angle (degrees),relative energy (kJ/mol)
0,0
30,1
60,0
90,1
120,0
150,1
180,0
210,1
240,0
270,1
300,0
330,1

**[SiH3][C@@H]1C[C@@H]1/C=C/S**

C3-C4-C5-C6 angle (degrees),relative energy (kJ/mol)
0,2
30,2
60,6
90,11
120,4
150,0
180,3
210,5
240,4
270,10
300,14
330,11